Computed vibrations of NN[C@H]1CC[C@H]2COC[C@@H]2C1, C8H16N2O (gas phase, harmonic):

Frequencies (harmonic, cm-1): 80, 108, 143, 153, 232, 282, 319, 325, 343, 360, 421, 496, 530, 558, 664, 687, 799, 834, 842, 872, 926, 935, 953, 959, 971, 990, 1040, 1071, 1081, 1106, 1119, 1133, 1141, 1166, 1182, 1194, 1212, 1223, 1258, 1277, 1304, 1310, 1328, 1332, 1350, 1363, 1374, 1379, 1388, 1403, 1422, 1428, 1484, 1490, 1498, 1519, 1527, 1534, 1683, 2925, 2987, 2999, 3010, 3021, 3032, 3036, 3039, 3067, 3075, 3085, 3090, 3092, 3419, 3519, 3568
Zero-point energy: 154.5 kcal/mol
Entropy at 298.15 K (vibrations below 60 cm^-1 counted as 60): 409.6 J/(mol K)
Rotational constants (GHz): 2.278, 0.707, 0.630